Tautomeric equilibria (computed, gas phase, 298.15 K, machine-learned potential, ±0.5 kcal/mol)

tautomer A                    tautomer B                    ΔH (A to B) (kcal/mol)  ΔG (A to B) (kcal/mol)
CC(=O)Oc1cccc(C(=O)CCN)c1     C=C(O)Oc1cccc(C(=O)CCN)c1     25.4                    26.0
CC(=O)Oc1cccc(C(=O)CCN)c1     C=C(O)Oc1cccc(C(O)=CCN)c1     31.4                    32.3
CC(=O)Oc1cccc(C(=O)CCN)c1     CC(=O)Oc1cccc(C(O)=CCN)c1     7.1                     7.3
CC(C)(C)C(=O)CC(=O)O          CC(C)(C)C(=O)C=C(O)O          4.8                     5.5
CC(C)(C)C(=O)CC(=O)O          CC(C)(C)C(O)=CC(=O)O          -2.9                    -2.1
NCC(N)C(=O)OCCl               NC=C(N)C(O)OCCl               15.7                    15.6
NCC(N)C(=O)OCCl               N=C(CN)C(O)OCCl               15.0                    15.3
NCC(N)C(=O)OCCl               N=CC(N)C(O)OCCl               14.4                    14.8
NCC(N)C(=O)OCCl               NCC(N)=C(O)OCCl               19.6                    19.9
O=C1CC(S)C(=O)N1              OC1=NC(O)C(S)=C1              32.7                    32.7
O=C1CC(S)C(=O)N1              O=C1C=C(S)C(O)N1              19.7                    19.8
O=C1CC(S)C(=O)N1              Oc1cc(S)c(O)[nH]1             31.7                    31.3
O=C1CC(S)C(=O)N1              O=C1NC(O)=CC1S                23.1                    22.8
COCC(C)C(=O)NCC(C)(C)C        COCC(C)=C(O)NCC(C)(C)C        25.7                    25.4
COCC(C)C(=O)NCC(C)(C)C        COCC(C)C(O)=NCC(C)(C)C        13.3                    13.4
CC(=O)Cc1ccn[nH]1             C=C(O)Cc1cc[nH]n1             10.4                    11.2
CC(=O)Cc1ccn[nH]1             CC(=O)C=C1C=CNN1              17.3                    17.7
CC(=O)Cc1ccn[nH]1             C=C(O)C=C1C=CNN1              38.9                    39.7
CC(=O)Cc1ccn[nH]1             CC(=O)Cc1cc[nH]n1             0.2                     -0.1
COc1c[nH]c2cc(C(=O)O)ccc12    COC1=C2C=CC(C(=O)O)C=C2N=C1   33.6                    33.7
COc1c[nH]c2cc(C(=O)O)ccc12    COC1=c2ccc(=C(O)O)cc2N=C1     41.4                    41.4
CN(CB(O)O)C(=O)Cc1ccc(Cl)cc1  CN(CB(O)O)C(O)=Cc1ccc(Cl)cc1  21.4                    21.4
CC(=O)NCC(=O)c1cccc(Br)c1     CC(O)=NCC(=O)c1cccc(Br)c1     13.7                    15.4
CC(=O)NCC(=O)c1cccc(Br)c1     C=C(O)NC=C(O)c1cccc(Br)c1     33.2                    33.9
CC(=O)NCC(=O)c1cccc(Br)c1     CC(=O)NC=C(O)c1cccc(Br)c1     6.8                     7.8
CC(=O)NCC(=O)c1cccc(Br)c1     C=C(O)NCC(=O)c1cccc(Br)c1     25.3                    26.1
OCOc1nnn[nH]1                 OCOc1nn[nH]n1                 0.2                     0.3
N#CC(N)C(=O)OCC(=O)O          N#CC(=N)C(O)OCC(=O)O          19.5                    19.8
N#CC(N)C(=O)OCC(=O)O          N#CC(N)C(=O)OC=C(O)O          25.6                    24.8
N#CC(N)C(=O)OCC(=O)O          N#CC(N)=C(O)OC=C(O)O          38.8                    38.2
N#CC(N)C(=O)OCC(=O)O          N#CC(=N)C(O)OC=C(O)O          43.5                    43.3
CC(=O)Oc1ncccc1C(F)(F)F       C=C(O)Oc1ncccc1C(F)(F)F       22.7                    23.6